**Calculated bond dissociation enthalpies (gas phase, 298.15 K, some bonds left out, ±0.5 kcal/mol)**

N#CCC(N)(O)Br

| bond | radicals formed | bond dissociation enthalpy (kcal/mol) |
| --- | --- | --- |
| C-C | [CH2]C#N + N[C](O)Br | 76.5 |
| C-N | N#CC[C](O)Br + amino radical, [NH2] | 90.9 |
| C-O | N#CC[C](N)Br + hydroxyl radical, [OH] | 95.7 |
| C-Br | N#CC[C](N)O + bromine atom, [Br] | 67.3 |
| C-H | N#C[CH]C(N)(O)Br + hydrogen atom, [H] | 94.5 |

N#CCC(N)(O)C1CO1

| bond | radicals formed | bond dissociation enthalpy (kcal/mol) |
| --- | --- | --- |
| C-C | [C]#N + [CH2]C(N)(O)C1CO1 | 121.8 |
| C-C | [CH2]C#N + N[C](O)C1CO1 | 79.1 |
| C-N | N#CC[C](O)C1CO1 + amino radical, [NH2] | 87.7 |
| C-O | N#CC[C](N)C1CO1 + hydroxyl radical, [OH] | 93.5 |
| C-C | N#CC[C](N)O + [CH]1CO1 | 94.1 |
| C-H | N#C[CH]C(N)(O)C1CO1 + hydrogen atom, [H] | 95.6 |
| N-H | N#CCC([NH])(O)C1CO1 + hydrogen atom, [H] | 104.5 |
| O-H | N#CCC(N)([O])C1CO1 + hydrogen atom, [H] | 108.3 |
| C-H | N#CCC(N)(O)[C]1CO1 + hydrogen atom, [H] | 105.3 |
| C-H | N#CCC(N)(O)C1[CH]O1 + hydrogen atom, [H] | 105.6 |